Bond dissociation enthalpy by substituent, calculated (gas phase, 298.15 K, from a machine-learned potential, ±0.5 kcal/mol):

substituent: molecule, product, bond dissociation enthalpy (kcal/mol)
methoxy: COc1ccc(C=[N+]=[N-])cc1, COc1c[c]c(C=[N+]=[N-])cc1 + [H], 113.0
H: diazomethylbenzene ([N-]=[N+]=Cc1ccccc1), [N-]=[N+]=Cc1[c]cccc1 + [H], 113.0
mercapto: [N-]=[N+]=Cc1ccc(S)cc1, [N-]=[N+]=Cc1[c]cc(S)cc1 + [H], 113.1
hydroxy: [N-]=[N+]=Cc1ccc(O)cc1, [N-]=[N+]=Cc1[c]cc(O)cc1 + [H], 113.2
carbamoyl: [N-]=[N+]=Cc1ccc(C(N)=O)cc1, [N-]=[N+]=Cc1[c]cc(C(N)=O)cc1 + [H], 113.3
acetoxy: CC(=O)Oc1ccc(C=[N+]=[N-])cc1, CC(=O)Oc1c[c]c(C=[N+]=[N-])cc1 + [H], 113.3
fluoro: [N-]=[N+]=Cc1ccc(F)cc1, [N-]=[N+]=Cc1[c]cc(F)cc1 + [H], 113.5
nitro: [N-]=[N+]=Cc1ccc([N+](=O)[O-])cc1, [N-]=[N+]=Cc1[c]cc([N+](=O)[O-])cc1 + [H], 113.9

phenyl: O=C(O)c1ccc(-c2ccccc2)cc1, O=C(O)c1[c]cc(-c2ccccc2)cc1 + [H], 113.8
mercapto: O=C(O)c1ccc(S)cc1, O=C(O)c1[c]cc(S)cc1 + [H], 113.9
carboxy: O=C(O)c1ccc(C(=O)O)cc1, O=C(O)c1[c]cc(C(=O)O)cc1 + [H], 114.3
azidocarbonyl: [N-]=[N+]=NC(=O)c1ccc(C(=O)O)cc1, [N-]=[N+]=NC(=O)c1c[c]c(C(=O)O)cc1 + [H], 114.3
methylsulfonyloxy: CS(=O)(=O)Oc1ccc(C(=O)O)cc1, CS(=O)(=O)Oc1c[c]c(C(=O)O)cc1 + [H], 114.4
sulfooxy: O=C(O)c1ccc(OS(=O)(=O)O)cc1, O=C(O)c1[c]cc(OS(=O)(=O)O)cc1 + [H], 114.6
propynyl: CC#Cc1ccc(C(=O)O)cc1, CC#Cc1c[c]c(C(=O)O)cc1 + [H], 115.0
cyano: N#Cc1ccc(C(=O)O)cc1, N#Cc1c[c]c(C(=O)O)cc1 + [H], 115.7